**Geometry (calculated, isolated molecules, Å, at the energy minimum)**

25
C7H6F2N6O3S
N 0.0075 5.2214 0.3241
N 0.4097 4.6617 2.3947
N 0.1297 5.6688 1.5125
C 0.2338 1.8727 -1.1039
O 0.5693 -3.5434 1.4656
N 0.6059 0.6837 1.0300
O 2.1763 -3.3339 -0.4265
F -2.0632 -2.2541 -0.0663
H 0.1328 1.6249 -2.1498
H 0.6444 2.5728 2.0409
O 0.7647 -0.6659 1.3369
N 0.2055 3.8705 0.3872
C -0.3525 -3.5776 -0.9774
C 0.1279 3.1779 -0.8198
C -1.7354 -3.5363 -0.3667
H -0.2927 -2.9421 -1.8593
H -1.8295 -4.1330 0.5371
N 0.5115 -0.5494 -0.8555
C 0.4519 3.5662 1.6851
C 0.4534 0.7047 -0.2725
H -0.0509 3.8695 -1.6286
F -2.6212 -3.9801 -1.2862
H -0.0844 -4.6016 -1.2378
C 0.6978 -1.3010 0.1729
S 0.9079 -3.0764 0.1635
SMILES: O=S(=O)(CC(F)F)c1nc(/C=C\n2cnnn2)no1

37
C14H19NO2S
H -3.4937 1.0029 1.9167
H -1.1489 0.2333 2.8464
H 4.9830 -1.5236 -1.1725
H 3.6816 -0.9048 0.8965
H 0.0848 1.8254 -0.1950
H -1.0689 -1.2887 -2.4187
H -0.8530 -1.9244 -0.0514
H -0.5893 0.3667 -2.0455
C 3.9044 -0.1189 -2.3939
C -1.0980 -0.5166 -1.6507
H -2.3287 1.6410 -0.0274
H -3.1345 -1.1986 2.9239
C 2.5380 0.5564 -0.1737
O 1.7587 -0.0106 2.2345
C -0.0118 1.3153 0.7646
C -1.2291 -0.5273 2.0659
C 2.9033 0.8464 -2.3922
H 4.4227 -0.3568 -3.3109
C -0.4541 -0.9482 -0.3387
C -2.3278 0.5630 0.1418
C 4.2136 -0.7658 -1.2048
N 2.2239 1.1930 -1.2971
S 1.6677 1.0768 1.3008
H 0.6284 -1.0513 -0.3850
C -2.5134 -0.1640 -1.2008
C 3.5082 -0.4288 -0.0567
C -2.6815 -0.9866 1.9568
C -3.3469 0.1749 1.2202
H -4.3192 -0.0757 0.7956
H -3.0669 0.4356 -1.9222
C -0.9275 0.0958 0.6916
H -0.5284 -1.3202 2.3186
H -3.0774 -1.0872 -1.0400
H 2.6332 1.3643 -3.3027
O 2.1824 2.3670 1.6565
H -2.7464 -1.8983 1.3579
H -0.3885 2.0385 1.4915
SMILES: O=S(=O)(C[C@]12CCC[C@H]1CCC2)c1ccccn1

32
C9H18N2O2S
H 2.5872 -0.0609 1.7118
H -2.1976 0.6315 0.6106
H 1.3204 -0.0534 2.9277
O -0.5370 0.9674 -3.3280
H -3.6935 0.4945 -0.4192
H -0.3414 2.1794 -0.0728
S 0.1485 1.1379 -2.0830
C 2.1164 -2.6431 0.7736
O 1.5141 1.5632 -2.0538
H -0.2581 -0.4686 1.2127
H -2.6900 2.0569 -2.0793
H 2.1499 -3.7297 0.8502
H 1.9801 -0.2873 -0.6127
H 0.1203 -2.6324 -0.0595
H 3.1133 -2.3153 0.4666
N -0.0014 -0.3046 -1.3033
H -0.2722 -1.0129 -1.9705
H -2.5476 3.0938 0.8299
C 1.1082 -2.2224 -0.2928
C -2.2440 2.0343 -1.0958
H -0.5007 3.2509 -1.4809
N 0.6601 -0.1169 0.9559
C -3.0709 2.5847 0.0338
H 0.8378 -2.4347 2.4952
C -0.7645 2.2735 -1.0737
C 1.0079 -0.7033 -0.3332
H 2.5491 -2.2517 2.8568
C -2.8629 1.1024 -0.0965
H 1.4065 -2.6024 -1.2722
H -4.0419 2.9893 -0.2047
C 1.7773 -2.0160 2.1223
C 1.6264 -0.5042 1.9847
SMILES: O=S(=O)(CC1CC1)N[C@@H]1CCCCN1